# Calculated enthalpies of isomers of C4H9NOS (gas phase, 298.15 K, ±0.17 kcal/mol)

isomer: enthalpy above the lowest of these (kcal/mol)
CO/C(C)=N\CS: 4.5
CO/C(C)=N/CS: 0.0